**Calculated deprotonation enthalpies of CSc1cccc(C(=O)OCC(N)=O)c1 (gas phase, 298.15 K, machine-learned potential, ±0.03 eV)**

| ion formed | atom | deprotonation enthalpy (eV) |
| --- | --- | --- |
| CSc1cccc(C(=O)OCC([NH-])=O)c1 | N | 15.116 |
| CSc1cccc(C(=O)O[CH-]C(N)=O)c1 | C | 15.787 |